## Reaction energies (computed, isolated molecules, 298.15 K, ±0.5 kcal/mol)

{"reaction": "C=CF + methylcyclopropane (CC1CC1) ⇌ C=C(F)C1CC1 + methane (C)", "type": "reverse of the exchange of groups with methane", "delta_h_kcal_per_mol": -8.0}